## Geometry, calculated (isolated molecules, Å, at the energy minimum)

17
C6H5F3O3
F -1.049 -3.450 -1.213
O 1.598 2.450 1.207
H 0.886 -1.948 -0.171
C 0.524 1.640 1.124
F -2.413 -2.182 -0.130
H 1.613 0.352 -0.144
C -0.134 -1.587 -0.144
C 0.604 0.772 -0.117
C 0.491 1.681 -1.343
F -1.035 -3.448 0.938
O -0.372 1.638 1.918
H 1.476 2.994 1.997
H -1.470 0.023 -0.084
H 1.244 2.481 -1.400
C -0.438 -0.296 -0.112
C -1.170 -2.660 -0.138
O -0.354 1.540 -2.185

Structure: O=C[C@H](/C=C/C(F)(F)F)C(=O)O

30
C9H19FSi
C 2.695 -0.018 -0.014
C 1.527 2.001 -0.960
H 1.721 2.601 -0.067
H -0.037 0.772 -1.759
H 1.168 -1.310 -0.784
H -0.647 -2.554 1.836
H -2.855 -2.053 -0.891
H -2.915 1.358 0.007
H 0.390 0.815 1.262
H -1.951 -0.905 -1.873
H -1.145 -2.325 -1.211
H -1.090 -1.231 2.915
C 0.186 1.286 -0.820
C -1.890 -1.556 -1.000
C 0.199 0.267 0.327
C 1.350 -0.727 0.123
H -3.750 0.215 1.054
H 3.624 1.542 -1.180
C -1.374 -1.759 2.003
F 2.510 0.353 -2.340
H -0.603 2.026 -0.670
Si -1.464 -0.591 0.544
H 2.939 0.494 0.921
H 3.494 -0.731 -0.215
H -2.542 1.306 1.730
H 1.399 -1.436 0.951
C 2.669 1.020 -1.116
C -2.787 0.692 0.862
H 1.521 2.679 -1.815
H -2.343 -2.229 2.180

Structure: C[Si](C)(C)[C@@H]1CC[C@H](F)CC1

40
C10H17ClN6O5S
N 0.473 1.762 -2.320
H 0.853 2.978 0.762
O 4.171 -1.976 0.532
H 2.305 -0.134 1.801
H -0.975 -3.017 2.065
H -2.076 -2.269 0.877
N 2.137 2.942 -2.846
S 2.803 -2.281 0.299
H 3.263 -2.963 -1.764
H -2.707 1.778 1.906
H -1.735 0.331 2.267
C 0.371 2.195 0.179
O -0.414 -1.175 1.475
N -2.571 0.397 0.339
H -0.697 2.422 0.163
N 1.248 2.147 -3.343
H -3.490 0.221 2.197
H -3.740 0.352 -1.385
H 0.306 1.019 1.950
H 2.772 1.113 0.631
H -3.839 1.866 -0.470
C 0.601 0.866 0.914
H -0.247 1.051 -2.419
H -4.640 0.413 0.150
O 1.968 -2.826 1.315
C -1.033 -2.420 1.163
C -1.493 0.014 -0.379
N 2.720 -3.285 -0.975
H 1.772 -3.536 -1.217
O 0.668 -0.964 -0.565
H -0.499 -2.927 0.364
C 2.042 0.341 0.858
C 2.007 -0.719 -0.247
Cl 2.872 -0.225 -1.724
O -1.517 -0.037 -1.605
N 1.967 3.079 -1.507
C -3.770 0.780 -0.391
C -0.191 -0.341 0.386
C -2.614 0.700 1.760
C 0.931 2.328 -1.196

Structure: CO[C@]1(C(=O)N(C)C)O[C@](Cl)(S(N)(=O)=O)C[C@H]1Cc1nnn[nH]1